Calculated positions (bohr), a relaxed molecule. Atoms in the order of the SMILES, hydrogens last

{"atoms": ["C", "C", "O", "N", "C", "C", "O", "N", "C", "C", "B", "O", "O", "H", "H", "H", "H", "H", "H", "H", "H", "H", "H", "H", "H", "H"],
 "positions": [[3.76, -2.768, 6.091], [1.744, -2.793, 4.082], [1.746, -4.31, 2.347], [-0.154, -1.071, 4.383], [-1.986, -0.777, 2.378], [-0.897, 0.907, 0.317], [-0.131, 3.031, 0.943], [-0.768, 0.061, -2.059], [-1.58, -2.469, -2.801], [0.597, 1.618, -3.927], [-0.886, 4.097, -4.766], [-1.29, 4.456, -7.285], [-1.703, 5.826, -3.073], [3.496, -4.413, 7.296], [3.708, -1.076, 7.255], [5.593, -2.934, 5.182], [0.208, 0.466, 5.44], [-3.651, 0.165, 3.132], [-2.5, -2.648, 1.726], [-1.566, -2.562, -4.848], [-0.323, -3.906, -2.03], [-3.503, -2.836, -2.179], [1.0, 0.418, -5.545], [2.406, 2.166, -3.093], [-2.131, 6.035, -7.591], [-1.186, 5.319, -1.383]]}

Bonds of each atom but hydrogen, with their lengths:
C1: C2 2.846, H14 2.056, H15 2.054, H16 2.053
C2: C1 2.846, O3 2.305, N4 2.580
O3: C2 2.305
N4: C2 2.580, C5 2.732, H17 1.900
C5: N4 2.732, C6 2.876, H18 2.056, H19 2.047
C6: C5 2.876, O7 2.343, N8 2.525
O7: C6 2.343
N8: C6 2.525, C9 2.759, C10 2.789
C9: N8 2.759, H20 2.049, H21 2.059, H22 2.054
C10: N8 2.789, B11 3.008, H23 2.054, H24 2.066
B11: C10 3.008, O12 2.576, O13 2.554
O12: B11 2.576, H25 1.815
O13: B11 2.554, H26 1.839

Double bonds: C2=O3, C6=O7

SMILES: CC(=O)NCC(=O)N(C)CB(O)O